Molecules in contact, calculated (isolated molecules, best geometry found, against the relaxed molecules far apart, ±0.1 kcal/mol)

pair: energy gained on contact (kcal/mol); closest contact
C=NC(=O)CCl with C=O: 4.8; H···O 2.71 Å
C#CCCS with O=c1cc[nH]c(=O)[nH]1: 8.5; H···O 2.39 Å